Geometry and vibrations (calculated, gas phase, Å, at the energy minimum)

C=C(Br)/C=C/C=O, C5H5BrO:

Frequencies (harmonic, cm-1): 90, 107, 160, 234, 256, 335, 472, 508, 544, 636, 687, 857, 917, 976, 991, 1015, 1136, 1231, 1254, 1319, 1409, 1433, 1626, 1677, 1748, 2926, 3140, 3158, 3205, 3264
Zero-point energy: 2.313 eV
Entropy at 298.15 K (vibrations below 60 cm^-1 counted as 60): 369.9 J/(mol K)
Rotational constants (GHz): 3.504, 0.811, 0.658

12
C=C(Br)/C=C/C=O C5H5BrO
C -0.08 0.10 0.15
O 3.11 1.42 1.00
H -2.82 -1.50 -1.17
H 1.26 1.63 1.79
H -2.70 -0.35 0.29
C -0.90 -0.73 -0.71
H 1.85 -0.15 -0.72
C 1.92 1.18 1.02
Br -0.05 -1.63 -2.13
C 1.25 0.31 0.05
H -0.62 0.59 0.95
C -2.22 -0.87 -0.53

CN(c1c[nH]cc1Cl)c1cccc(C#N)c1S/C=N/O, C13H11ClN4OS:

Frequencies (harmonic, cm-1): 30, 42, 46, 50, 81, 94, 122, 146, 174, 179, 186, 205, 223, 236, 282, 290, 292, 324, 338, 350, 391, 402, 429, 442, 457, 479, 504, 524, 548, 588, 598, 624, 630, 660, 706, 734, 744, 777, 782, 813, 895, 901, 926, 927, 949, 965, 993, 1046, 1072, 1082, 1131, 1149, 1150, 1173, 1190, 1206, 1247, 1254, 1256, 1302, 1316, 1368, 1395, 1406, 1453, 1459, 1488, 1491, 1496, 1517, 1558, 1612, 1617, 1621, 1644, 2277, 2994, 3098, 3146, 3148, 3188, 3204, 3218, 3281, 3284, 3698, 3840
Zero-point energy: 6.085 eV
Entropy at 298.15 K (vibrations below 60 cm^-1 counted as 60): 591.4 J/(mol K)
Rotational constants (GHz): 0.415, 0.246, 0.195

31
CN(c1c[nH]cc1Cl)c1cccc(C#N)c1S/C=N/O C13H11ClN4OS
C 1.64 2.74 1.77
C -2.12 -1.53 -3.55
Cl 1.41 2.19 -0.91
H 0.37 0.31 3.53
H -3.37 2.10 -1.08
C 0.60 0.77 1.36
N -2.27 -2.20 -4.48
C -0.15 -1.52 1.49
C -1.74 1.01 -0.23
H -1.64 1.66 0.63
H 1.86 -0.63 -1.46
C 0.69 0.94 2.72
C -0.88 -0.09 -0.33
H 2.15 3.68 1.72
H -3.60 0.57 -3.02
N 0.09 -0.34 0.67
O 3.67 -1.83 -0.49
C 1.21 1.91 0.77
C -2.85 0.40 -2.27
S 0.07 -2.32 -1.72
H 0.77 -1.78 2.01
H -0.44 -2.35 0.86
N 1.32 2.14 2.95
C 1.62 -1.66 -1.22
C -1.98 -0.68 -2.40
C -0.98 -0.93 -1.45
C -2.71 1.25 -1.19
H 4.21 -2.52 -0.09
H -0.95 -1.34 2.22
H 1.55 2.50 3.86
N 2.44 -2.47 -0.68